Reaction energies (computed, isolated molecules, 298.15 K, ±0.02 to 0.05 eV)

| reaction | type | heat of reaction (eV) | ΔG (eV) |
| --- | --- | --- | --- |
| CN(C)c1ccc2nc(-c3ccccc3)[nH]c2c1 + O[N+](=O)[O-] → CN(C)c1ccc2nc(-c3cccc([N+](=O)[O-])c3)[nH]c2c1 + O | nitration of the aromatic ring with nitric acid | -1.344 | -1.264 |
| CN(C)c1ccc2nc(-c3ccccc3)[nH]c2c1 + ClCl → CN(CCl)c1ccc2nc(-c3ccccc3)[nH]c2c1 + Cl | chlorination of a saturated carbon | -1.472 | -1.422 |
| CN(C)c1ccc2nc(-c3ccccc3)[nH]c2c1 + ClCl → CN(C)c1cc(Cl)c2nc(-c3ccccc3)[nH]c2c1 + Cl | chlorination of the aromatic ring | -1.253 | -1.228 |
| CN(C)c1ccc2nc(-c3ccccc3)[nH]c2c1 + ClCl → CN(C)c1cc2[nH]c(-c3ccccc3)nc2cc1Cl + Cl | chlorination of the aromatic ring | -1.197 | -1.144 |
| CC(=O)OC=NO + [H][H] → CC(=O)OCNO | hydrogenation of the C=N bond | -0.806 | -0.428 |
| CC(=O)OC=NO + O → CC(=O)O + OC=NO | hydrolysis of the C(=O)-O bond | -0.295 | -0.337 |
| CC(=O)OC=NO + C → CC + O=COC=NO | exchange of groups with methane | 0.477 | 0.464 |
| CC(=O)OC=NO + ClCl → O=C(CCl)OC=NO + Cl | chlorination of a saturated carbon | -0.959 | -0.929 |
| OB(O)c1cc(C2CCC2)no1 + ClCl → OB(O)c1cc(C2(Cl)CCC2)no1 + Cl | chlorination of a saturated carbon | -1.338 | -1.292 |
| OB(O)c1cc(C2CCC2)no1 + O[N+](=O)[O-] → O=[N+]([O-])c1c(C2CCC2)noc1B(O)O + O | nitration of the aromatic ring with nitric acid | -1.146 | -1.044 |
| OB(O)c1cc(C2CCC2)no1 + ClCl → OB(O)c1onc(C2CCC2)c1Cl + Cl | chlorination of the aromatic ring | -1.087 | -1.063 |
| OB(O)c1cc(C2CCC2)no1 + [H][H] → CCCCc1cc(B(O)O)on1 | opening of the four-membered ring with hydrogen | -1.480 | -1.163 |